Isomers of C11H14FNS (calculated, gas phase, 298.15 K, ±0.2 kcal/mol)

isomer: relative enthalpy (kcal/mol)
- F[C@@H](N[C@H]1CCSC1)c1ccccc1: 0.6
- F[C@@H](N[C@@H]1CCSC1)c1ccccc1: 0.0